Conformers of NS(=O)(=O)c1cnc(OC(F)(F)F)nc1, computed (isolated molecules, atoms numbered as in the SMILES, hydrogens last, ±0.004 eV):

conformer,shape,relative energy (eV)
1,H16-N1-S2-O3 0°; N1-S2-C5-C6 87°; N7-C8-O9-C10 -180°; C8-O9-C10-F11 61°,0.000
2,H16-N1-S2-O3 -177°; N1-S2-C5-C6 -88°; N7-C8-O9-C10 179°; C8-O9-C10-F11 -179°,0.022